# Reaction energies, computed (gas phase, 298.15 K, machine-learned potential, ±0.9 kcal/mol)

reaction: ΔH (kcal/mol); Gibbs energy of reaction (kcal/mol)
c1cnc(CCCc2ncco2)cn1 + nitric acid (O[N+](=O)[O-]) = O=[N+]([O-])c1nccnc1CCCc1ncco1 + water (O): -25.8; -23.7
c1cnc(CCCc2ncco2)cn1 + chlorine (ClCl) = Clc1cnc(CCCc2ncco2)cn1 + hydrogen chloride (Cl): -30.2; -29.6
c1cnc(CCCc2ncco2)cn1 + chlorine (ClCl) = ClC(Cc1cnccn1)Cc1ncco1 + hydrogen chloride (Cl): -30.2; -29.5
c1cnc(CCCc2ncco2)cn1 + chlorine (ClCl) = Clc1nccnc1CCCc1ncco1 + hydrogen chloride (Cl): -29.9; -28.7
c1cnc(CCCc2ncco2)cn1 + methane (C) = CCc1cnccn1 + CCc1ncco1: 4.2; 0.9
c1cnc(CCCc2ncco2)cn1 + chlorine (ClCl) = ClC(CCc1ncco1)c1cnccn1 + hydrogen chloride (Cl): -28.8; -28.2
c1cnc(CCCc2ncco2)cn1 + nitric acid (O[N+](=O)[O-]) = O=[N+]([O-])c1cnc(CCCc2ncco2)cn1 + water (O): -27.3; -25.8
c1cnc(COC2CCCN2)cn1 + chlorine (ClCl) = ClC1CCC(OCc2cnccn2)N1 + hydrogen chloride (Cl): -35.7; -34.9
c1cnc(COC2CCCN2)cn1 + nitric acid (O[N+](=O)[O-]) = O=[N+]([O-])c1cnc(COC2CCCN2)cn1 + water (O): -26.2; -25.0
c1cnc(COC2CCCN2)cn1 + chlorine (ClCl) = ClC1(OCc2cnccn2)CCCN1 + hydrogen chloride (Cl): -34.2; -33.3
c1cnc(COC2CCCN2)cn1 + chlorine (ClCl) = Clc1cnc(COC2CCCN2)cn1 + hydrogen chloride (Cl): -30.2; -29.6
c1cnc(COC2CCCN2)cn1 + nitric acid (O[N+](=O)[O-]) = O=[N+]([O-])c1nccnc1COC1CCCN1 + water (O): -26.6; -24.5
c1cnc(COC2CCCN2)cn1 + chlorine (ClCl) = Clc1nccnc1COC1CCCN1 + hydrogen chloride (Cl): -29.1; -28.1
c1cnc(CSC2CCCc3nncnc32)nc1 + chlorine (ClCl) = ClC1(SCc2ncccn2)CCCc2nncnc21 + hydrogen chloride (Cl): -27.4; -26.5
c1cnc(CSC2CCCc3nncnc32)nc1 + hydrogen peroxide (OO) = O=S(Cc1ncccn1)C1CCCc2nncnc21 + water (O): -51.0; -49.8
c1cnc(CSC2CCCc3nncnc32)nc1 + nitric acid (O[N+](=O)[O-]) = O=[N+]([O-])c1nnc2c(n1)C(SCc1ncccn1)CCC2 + water (O): -25.1; -23.5
c1cnc(CSC2CCCc3nncnc32)nc1 + chlorine (ClCl) = Clc1ccnc(CSC2CCCc3nncnc32)n1 + hydrogen chloride (Cl): -30.9; -30.0
c1cnc(CSC2CCCc3nncnc32)nc1 + methane (C) = CSC1CCCc2nncnc21 + Cc1ncccn1: 3.5; -0.8
c1cnc(CSC2CCCc3nncnc32)nc1 + nitric acid (O[N+](=O)[O-]) = O=[N+]([O-])c1ccnc(CSC2CCCc3nncnc32)n1 + water (O): -26.9; -25.5
c1cnc(CSC2CCCc3nncnc32)nc1 + chlorine (ClCl) = ClC1CCc2nncnc2C1SCc1ncccn1 + hydrogen chloride (Cl): -30.4; -30.0
c1cnc(CSC2CCCc3nncnc32)nc1 + chlorine (ClCl) = Clc1nnc2c(n1)C(SCc1ncccn1)CCC2 + hydrogen chloride (Cl): -29.8; -29.0
c1cnc(N=Nc2ncns2)cn1 + nitric acid (O[N+](=O)[O-]) = O=[N+]([O-])c1cncc(N=Nc2ncns2)n1 + water (O): -24.9; -23.4
c1cnc(N=Nc2ncns2)cn1 + nitric acid (O[N+](=O)[O-]) = O=[N+]([O-])c1cnc(N=Nc2ncns2)cn1 + water (O): -24.9; -23.1
c1cnc(N=Nc2ncns2)cn1 + chlorine (ClCl) = Clc1nccnc1N=Nc1ncns1 + hydrogen chloride (Cl): -27.4; -26.6
c1cnc(N=Nc2ncns2)cn1 + chlorine (ClCl) = Clc1nsc(N=Nc2cnccn2)n1 + hydrogen chloride (Cl): -27.1; -26.4